Reaction enthalpies from bond strengths (computed, gas phase, 298.15 K, bond dissociation enthalpies in kJ/mol, from a machine-learned potential, ±2 kJ/mol)

FC(F)(F)C1COC(Cl)C1 + hydrogen ([H][H]) → hydrogen chloride (Cl) + FC(F)(F)C1CCOC1: ΔH -40.6 kJ/mol
  broken: Cl-C in FC(F)(F)C1COC(Cl)C1 351.5, H-H in hydrogen ([H][H]) 435.4
  formed: Cl-H in hydrogen chloride (Cl) 431.1, C-H in FC(F)(F)C1CCOC1 396.4